Computed electron affinities of radicals (gas phase, 298.15 K, ±0.03 eV)

radical: anion; electron affinity (eV)
O=S(=O)([N]c1nc[nH]n1)C1CCCCC1: O=S(=O)([N-]c1nc[nH]n1)C1CCCCC1; 3.170
O=S(=O)(NC1=N[N]C=N1)C1CCCCC1: O=S(=O)(Nc1nc[n-]n1)C1CCCCC1; 3.460
O=S(=O)(Nc1nc[nH]n1)[C]1CCCCC1: O=S(=O)(Nc1nc[nH]n1)[C-]1CCCCC1; 1.899